# Calculated isomers (gas phase, 298.15 K)

## C8H11NO2S (±0.02 eV)

isomer	relative enthalpy (eV)
CCc1ccncc1S(C)(=O)=O	0.022
CCc1cncc(S(C)(=O)=O)c1	0.000
CCc1cnccc1S(C)(=O)=O	0.063

## C7H8N2O2 (±0.009 eV)

isomer	relative enthalpy (eV)
COc1cnccc1/C=N/O	0.000
COc1cnccc1/C=N\O	0.103

## C15H17N3O3 (±0.013 eV)

isomer	relative enthalpy (eV)
COc1ccc(/N=C\c2conn2)c([C@H](C)[C@H]2CCO2)c1	0.039
COc1ccc(/N=C/c2conn2)c([C@H](C)[C@H]2CCO2)c1	0.000
COc1ccc(/N=C/c2conn2)c([C@H](C)[C@@H]2CCO2)c1	0.000
COc1ccc(/N=C\c2conn2)c([C@H](C)[C@@H]2CCO2)c1	0.068

## C9H16NO2P (±0.01 eV)

isomer	relative enthalpy (eV)
CP(C)[C@H]1C[C@H](C(=O)O)C[C@@H]2N[C@@H]12	1.536
CP(C)[C@H]1C[C@H](C(=O)O)C[C@H]2N[C@@H]21	1.591
CP(C)[C@H]1C[C@H](C(=O)O)C[C@@H]2N[C@H]12	0.099
CP(C)[C@H]1C[C@H](C(=O)O)C[C@H]2N[C@H]21	0.000

## C7H12OS2 (±0.02 eV)

isomer	relative enthalpy (eV)
CS[C@H]1C[C@H](S)CCC1=O	0.000
C=CCCSSCC(C)=O	0.670
CC(=O)CSSCC1CC1	0.911
C1C[C@H]2OCSC[C@@H]2CS1	0.481
CSC/C=C/C(=O)CSC	0.861
O=C(CS)SCC1CCC1	0.819
C[S@](=O)CC(=S)C1CCC1	2.047
C=C(C)CSSCC(C)=O	0.449
CO[C@]12CCC[C@H]1SCS2	0.468
CS/C=C(\C1CC1)[S@](C)=O	2.262
C#CCCSSCCOC	2.355

## C9H11ClN2O (±0.01 eV)

isomer	relative enthalpy (eV)
NCC/C(=N\O)c1ccc(Cl)cc1	0.000
NCC/C(=N/O)c1ccc(Cl)cc1	0.090